# Geometry and vibrations (computed, isolated molecules, Å, at the energy minimum)

## C=C(C)/C=C/C=N\CN, C7H12N2

Vibrational wavenumbers, cm⁻¹: 38, 68, 86, 141, 200, 212, 214, 283, 306, 381, 434, 450, 539, 543, 675, 708, 850, 863, 876, 907, 921, 961, 986, 1003, 1006, 1041, 1069, 1146, 1171, 1220, 1276, 1327, 1352, 1388, 1404, 1406, 1418, 1451, 1488, 1490, 1505, 1635, 1672, 1677, 1680, 3021, 3037, 3070, 3094, 3100, 3135, 3141, 3148, 3196, 3240, 3504, 3585
Zero-point energy: 114.0 kcal/mol
Entropy at 298.15 K (vibrations below 60 cm^-1 counted as 60): 420.7 J/(mol K)
Rotational constants (GHz): 4.660, 0.586, 0.526

21
C=C(C)/C=C/C=N\CN C7H12N2
C 1.610 -1.135 3.115
C 1.166 -0.389 2.091
C 1.459 1.078 1.995
C 0.377 -1.018 1.040
C -0.123 -0.389 -0.040
C -0.901 -1.120 -1.035
N -1.433 -0.666 -2.105
C -1.271 0.754 -2.418
N -1.917 1.143 -3.649
H 2.198 -0.703 3.912
H 1.390 -2.192 3.170
H 2.008 1.308 1.081
H 0.535 1.659 1.974
H 2.052 1.407 2.844
H 0.188 -2.081 1.153
H 0.049 0.669 -0.182
H -1.040 -2.181 -0.833
H -0.209 0.995 -2.502
H -1.689 1.360 -1.611
H -1.548 0.583 -4.408
H -2.902 0.919 -3.593

## C=C(C)/C=C\C=N/CN, C7H12N2

Vibrational wavenumbers, cm⁻¹: 23, 59, 76, 125, 209, 265, 286, 296, 312, 372, 428, 456, 566, 581, 705, 755, 801, 811, 875, 896, 924, 963, 976, 996, 1015, 1035, 1070, 1117, 1163, 1219, 1279, 1354, 1384, 1399, 1407, 1409, 1442, 1478, 1489, 1497, 1513, 1615, 1660, 1668, 1676, 3023, 3040, 3072, 3109, 3130, 3143, 3150, 3182, 3192, 3241, 3505, 3585
Zero-point energy: 114.4 kcal/mol
Entropy at 298.15 K (vibrations below 60 cm^-1 counted as 60): 417.8 J/(mol K)
Rotational constants (GHz): 5.635, 0.594, 0.543

21
C=C(C)/C=C\C=N/CN C7H12N2
C -2.543 2.035 -1.667
C -1.542 1.184 -1.378
C -0.917 0.360 -2.466
C -1.114 1.104 0.018
C -0.158 0.370 0.630
C 0.781 -0.583 0.043
N 1.633 -1.296 0.680
C 1.708 -1.199 2.137
N 2.647 -2.130 2.717
H -3.006 2.636 -0.897
H -2.912 2.143 -2.677
H -0.994 -0.705 -2.249
H 0.139 0.600 -2.586
H -1.418 0.553 -3.412
H -1.687 1.754 0.671
H -0.077 0.513 1.699
H 0.780 -0.708 -1.032
H 0.728 -1.390 2.580
H 2.011 -0.189 2.421
H 2.381 -3.072 2.465
H 3.560 -1.980 2.306

## C=C(C)/C=C\C=N\CN, C7H12N2

Vibrational wavenumbers, cm⁻¹: 43, 53, 116, 120, 195, 246, 294, 298, 328, 364, 426, 490, 511, 563, 709, 723, 804, 831, 886, 919, 929, 979, 990, 1017, 1034, 1048, 1069, 1122, 1149, 1235, 1267, 1351, 1370, 1391, 1398, 1405, 1436, 1474, 1496, 1504, 1512, 1624, 1666, 1673, 1680, 2998, 3037, 3088, 3090, 3106, 3129, 3146, 3150, 3178, 3240, 3504, 3588
Zero-point energy: 114.4 kcal/mol
Entropy at 298.15 K (vibrations below 60 cm^-1 counted as 60): 416.0 J/(mol K)
Rotational constants (GHz): 4.530, 0.609, 0.557

21
C=C(C)/C=C\C=N\CN C7H12N2
C 2.384 1.434 -2.445
C 1.492 0.825 -1.646
C 0.271 0.181 -2.235
C 1.762 0.820 -0.209
C 1.069 0.317 0.835
C -0.200 -0.395 0.852
N -0.688 -0.789 1.966
C -1.972 -1.475 1.906
N -2.992 -0.831 2.702
H 2.243 1.473 -3.516
H 3.269 1.904 -2.039
H 0.279 0.287 -3.318
H 0.232 -0.882 -1.997
H -0.642 0.640 -1.856
H 2.691 1.315 0.050
H 1.494 0.444 1.823
H -0.729 -0.584 -0.082
H -2.335 -1.554 0.875
H -1.824 -2.483 2.293
H -3.126 0.119 2.379
H -2.679 -0.766 3.662